## Geometry, calculated (isolated molecules, Å, at the energy minimum)

23
C9H9NO4
C 0.61 1.61 -1.67
O -0.60 0.81 -1.63
O -0.74 1.23 0.59
C 3.49 -0.22 -0.25
C -2.08 -1.38 1.58
C 3.42 -0.57 -1.55
O -2.17 -0.14 -0.50
H 0.48 2.49 -1.05
C -1.13 0.69 -0.42
C 2.42 0.71 -0.04
H 0.70 1.89 -2.72
N -3.44 -1.93 3.74
H -3.82 -0.76 0.46
C -2.82 -1.70 2.80
H -1.11 -0.96 1.85
H -1.92 -2.29 1.01
C 1.79 0.84 -1.23
H -2.97 0.57 1.28
C -2.85 -0.36 0.74
H 4.01 -1.23 -2.17
H 4.21 -0.56 0.47
H 2.13 1.20 0.88
O 2.40 0.06 -2.17
SMILES: N#CCCOC(=O)OCc1ccco1

28
C12H13ClO2
Cl 3.04 1.02 -3.56
C -1.49 0.97 0.36
H -2.73 -0.66 -0.32
H 2.30 -2.66 -0.16
H 0.52 -2.67 -0.16
H -2.92 -0.24 1.39
C 0.76 1.75 -0.37
H 2.71 2.35 -1.07
C -1.87 2.06 1.04
H 0.86 -1.61 3.43
H -1.41 3.02 0.87
O -1.28 -1.40 0.86
H -1.30 -0.39 -1.99
H 1.39 -1.13 -0.04
C -0.67 -1.25 2.08
C 1.73 1.01 -2.43
H -1.25 -0.77 2.86
C 1.41 -2.19 0.24
C 0.55 -1.71 2.40
H -2.65 2.01 1.78
O 1.49 -2.33 1.65
C 0.61 0.24 -2.70
C -0.44 0.23 -1.79
C -0.38 0.99 -0.62
C 1.82 1.77 -1.27
H 0.56 -0.35 -3.61
C -2.19 -0.34 0.58
H 0.84 2.31 0.55
SMILES: C=C(CO/C=C\OC)c1ccc(Cl)cc1

16
C3H9OPS2
O -2.53 0.35 -1.24
H 0.93 -1.19 -1.75
C 0.22 -0.79 -1.02
S 0.46 -1.58 0.58
C -1.79 1.37 1.08
H 2.45 -0.24 0.77
H -1.16 2.16 1.50
H -1.45 0.39 1.40
H -2.83 1.53 1.36
H 2.49 -1.70 1.77
P 0.40 1.05 -0.93
H -0.80 -1.02 -1.34
H 0.32 1.28 -2.32
H 2.79 -1.82 0.03
S -1.74 1.50 -0.71
C 2.22 -1.30 0.80
SMILES: CSC[P@H][S@](C)=O

13
C4H3F3O3
C -0.76 -0.91 1.38
O -0.77 -2.09 1.17
H -2.11 -0.97 2.68
F 1.17 2.01 -1.02
H 0.12 1.09 1.05
C 0.43 -0.20 -0.73
O 1.39 -0.43 0.28
C 0.12 0.07 0.68
H 0.01 -1.08 -1.20
F 1.63 0.59 -2.57
C 0.72 0.94 -1.66
F -0.39 1.28 -2.32
O -1.55 -0.29 2.28
SMILES: O=C(O)[C@H]1O[C@@H]1C(F)(F)F

24
C11H12O
H -2.84 -1.28 -0.39
C -2.61 -1.61 2.17
H 0.69 0.62 1.08
C -1.37 -0.80 1.89
C 3.24 0.43 0.23
C 2.81 1.44 -0.79
O -0.61 -0.50 2.79
C 0.39 0.78 -1.05
C -1.09 -0.38 0.49
C -1.94 -0.70 -0.57
H -2.65 -1.84 3.23
H 2.56 -0.42 0.27
H -2.31 -0.50 -2.67
C 0.07 0.36 0.24
H 3.28 0.87 1.23
H -0.27 0.82 -3.09
C 1.60 1.57 -1.35
C -0.50 0.48 -2.09
H 1.48 2.32 -2.12
H -2.61 -2.53 1.59
C -1.65 -0.27 -1.85
H -3.50 -1.05 1.88
H 4.24 0.07 -0.00
H 3.58 2.12 -1.13
SMILES: C/C=C\c1cccc(C(C)=O)c1